# Reaction enthalpies from bond strengths, calculated (gas phase, 298.15 K, bond dissociation enthalpies in kJ/mol, machine-learned potential, ±2 kJ/mol)

CC(C)c1ccc(S)o1 + Cl (hydrogen chloride) → CC(Cl)c1ccc(S)o1 + C (methane)
Broken: C-C in CC(C)c1ccc(S)o1 308.5, Cl-H in Cl (hydrogen chloride) 431.1
Formed: C-Cl in CC(Cl)c1ccc(S)o1 283.3, C-H in C (methane) 438.0
ΔH = 739.6 - 721.3 = 18.3 kJ/mol

CC(C)c1ccco1 (2-isopropylfuran) + [H][H] (hydrogen) → CCC (propane) + c1ccoc1 (furan)
Broken: C-C in CC(C)c1ccco1 (2-isopropylfuran) 461.7, H-H in [H][H] (hydrogen) 435.4
Formed: C-H in CCC (propane) 411.8, C-H in c1ccoc1 (furan) 501.7
ΔH = 897.1 - 913.5 = -16.4 kJ/mol

CCc1ccc(Cl)o1 + Cl (hydrogen chloride) → CCl (chloromethane) + Cc1ccc(Cl)o1
Broken: C-C in CCc1ccc(Cl)o1 311.1, Cl-H in Cl (hydrogen chloride) 431.1
Formed: C-Cl in CCl (chloromethane) 349.7, C-H in Cc1ccc(Cl)o1 362.4
ΔH = 742.2 - 712.1 = 30.1 kJ/mol